Conformers, computed (isolated molecules, atoms numbered as in the SMILES, hydrogens last, ±0.1 kcal/mol)

COC(=O)CC(=O)SCC(C)(C)C:

conformer,shape,energy above the lowest (kcal/mol)
1,C1-O2-C3-O4 1°; O2-C3-C5-C6 175°; C3-C5-C6-O7 -86°; C5-C6-S8-C9 -176°; C6-S8-C9-C10 99°,0.00
2,C1-O2-C3-O4 -2°; O2-C3-C5-C6 -48°; C3-C5-C6-O7 114°; C5-C6-S8-C9 176°; C6-S8-C9-C10 -98°,0.17
3,C1-O2-C3-O4 -4°; O2-C3-C5-C6 -77°; C3-C5-C6-O7 -11°; C5-C6-S8-C9 177°; C6-S8-C9-C10 -99°,0.32
4,C1-O2-C3-O4 -3°; O2-C3-C5-C6 -99°; C3-C5-C6-O7 31°; C5-C6-S8-C9 -178°; C6-S8-C9-C10 -100°,0.40
5,C1-O2-C3-O4 0°; O2-C3-C5-C6 -174°; C3-C5-C6-O7 82°; C5-C6-S8-C9 175°; C6-S8-C9-C10 103°,0.78

CC(=O)SCO:

conformer,shape,energy above the lowest (kcal/mol)
1,C1-C2-S4-C5 -176°; C2-S4-C5-O6 -66°; S4-C5-O6-H12 70°; hydrogen bond O6-H···O3 2.12 Å,0.00
2,C1-C2-S4-C5 -177°; C2-S4-C5-O6 -67°; S4-C5-O6-H12 71°; hydrogen bond O6-H···O3 2.15 Å,0.13
3,C1-C2-S4-C5 -173°; C2-S4-C5-O6 83°; S4-C5-O6-H12 60°,3.34
4,C1-C2-S4-C5 180°; C2-S4-C5-O6 180°; S4-C5-O6-H12 180°,7.00

CCO[C@]1(C(F)(F)F)[C@H](F)O[C@H](CN)[C@]1(CC)C(F)(F)F:

conformer,shape,energy above the lowest (kcal/mol)
1,C1-C2-O3-C4 155°; C2-O3-C4-C5 66°; O3-C4-C5-F6 -67°; O11-C12-C13-N14 63°; C12-C13-N14-H31 -66°,0.00
2,C1-C2-O3-C4 151°; C2-O3-C4-C5 66°; O3-C4-C5-F6 52°; O11-C12-C13-N14 164°; C12-C13-N14-H31 -148°,0.68
3,C1-C2-O3-C4 156°; C2-O3-C4-C5 68°; O3-C4-C5-F6 172°; O11-C12-C13-N14 55°; C12-C13-N14-H31 62°,0.69
4,C1-C2-O3-C4 158°; C2-O3-C4-C5 69°; O3-C4-C5-F6 172°; O11-C12-C13-N14 157°; C12-C13-N14-H31 93°,1.41
5,C1-C2-O3-C4 -166°; C2-O3-C4-C5 -48°; O3-C4-C5-F6 -51°; O11-C12-C13-N14 55°; C12-C13-N14-H31 63°,2.32